Computed conformers (gas phase, atoms numbered as in the SMILES, hydrogens last, machine-learned potential, ±0.4 kJ/mol)

**C[C@@H](c1ccncc1)[C@H]1N[C@@H]2[C@@H](C[C@@H]3CCCCNC3)CO[C@@]21Cl**

conformer  shape                                                                            energy above the lowest (kJ/mol)
1          C1-C2-C3-C4 69°; C1-C2-C9-N10 60°; C11-C12-C13-C14 174°; C12-C13-C14-C15 -178°   0.0
2          C1-C2-C3-C4 84°; C1-C2-C9-N10 64°; C11-C12-C13-C14 176°; C12-C13-C14-C15 -177°   0.2
3          C1-C2-C3-C4 75°; C1-C2-C9-N10 62°; C11-C12-C13-C14 -59°; C12-C13-C14-C15 -137°   0.5
4          C1-C2-C3-C4 70°; C1-C2-C9-N10 60°; C11-C12-C13-C14 -173°; C12-C13-C14-C15 -161°  0.8
5          C1-C2-C3-C4 67°; C1-C2-C9-N10 60°; C11-C12-C13-C14 -55°; C12-C13-C14-C15 -142°   6.1

**CCOCO[C@@H]1N[C@](Br)(/N=C/c2sc(O)nc2CF)C[C@@H]1Cl**

conformer  shape                                                                                       energy above the lowest (kJ/mol)
1          C1-C2-O3-C4 178°; C2-O3-C4-O5 -68°; O3-C4-O5-C6 -67°; C4-O5-C6-N7 -87°; N7-C8-N10-C11 119°  0.0
2          C1-C2-O3-C4 83°; C2-O3-C4-O5 69°; O3-C4-O5-C6 71°; C4-O5-C6-N7 -142°; N7-C8-N10-C11 -147°   7.1
3          C1-C2-O3-C4 95°; C2-O3-C4-O5 -70°; O3-C4-O5-C6 -92°; C4-O5-C6-N7 40°; N7-C8-N10-C11 123°    7.5
4          C1-C2-O3-C4 84°; C2-O3-C4-O5 70°; O3-C4-O5-C6 67°; C4-O5-C6-N7 -82°; N7-C8-N10-C11 113°     9.2
5          C1-C2-O3-C4 84°; C2-O3-C4-O5 69°; O3-C4-O5-C6 70°; C4-O5-C6-N7 -141°; N7-C8-N10-C11 115°    17.0

**CCOCO[C@@H]1N[C@](Br)(/N=C/c2sc(O)nc2CF)C[C@H]1Cl**

conformer  shape                                                                                       energy above the lowest (kJ/mol)
1          C1-C2-O3-C4 -178°; C2-O3-C4-O5 69°; O3-C4-O5-C6 65°; C4-O5-C6-N7 -80°; N7-C8-N10-C11 124°   0.0
2          C1-C2-O3-C4 83°; C2-O3-C4-O5 -153°; O3-C4-O5-C6 61°; C4-O5-C6-N7 -94°; N7-C8-N10-C11 122°   3.4
3          C1-C2-O3-C4 -71°; C2-O3-C4-O5 -148°; O3-C4-O5-C6 62°; C4-O5-C6-N7 39°; N7-C8-N10-C11 123°   6.7
4          C1-C2-O3-C4 176°; C2-O3-C4-O5 71°; O3-C4-O5-C6 173°; C4-O5-C6-N7 -162°; N7-C8-N10-C11 127°  9.8
5          C1-C2-O3-C4 82°; C2-O3-C4-O5 73°; O3-C4-O5-C6 171°; C4-O5-C6-N7 -166°; N7-C8-N10-C11 127°   14.7

**O=N[C@@H](CCc1ccccc1)CC(=O)O**

conformer  shape                                                                                       energy above the lowest (kJ/mol)
1          O1-N2-C3-C4 96°; N2-C3-C4-C5 -74°; C3-C4-C5-C6 -66°; C4-C5-C6-C7 -76°; N2-C3-C12-C13 66°    0.0
2          O1-N2-C3-C4 -133°; N2-C3-C4-C5 63°; C3-C4-C5-C6 71°; C4-C5-C6-C7 59°; N2-C3-C12-C13 70°     2.0
3          O1-N2-C3-C4 102°; N2-C3-C4-C5 -76°; C3-C4-C5-C6 -65°; C4-C5-C6-C7 -72°; N2-C3-C12-C13 174°  2.7
4          O1-N2-C3-C4 -8°; N2-C3-C4-C5 -68°; C3-C4-C5-C6 -54°; C4-C5-C6-C7 109°; N2-C3-C12-C13 160°   3.1
5          O1-N2-C3-C4 120°; N2-C3-C4-C5 65°; C3-C4-C5-C6 77°; C4-C5-C6-C7 54°; N2-C3-C12-C13 180°     6.2

**O=S(=O)(CO)NCCl**

conformer  shape                                                                    energy above the lowest (kJ/mol)
1          O1-S2-C4-O5 49°; S2-C4-O5-H11 -61°; O1-S2-N6-C7 168°; S2-N6-C7-Cl8 82°   0.0
2          O1-S2-C4-O5 37°; S2-C4-O5-H11 -55°; O1-S2-N6-C7 -47°; S2-N6-C7-Cl8 -93°  9.1
3          O1-S2-C4-O5 179°; S2-C4-O5-H11 -59°; O1-S2-N6-C7 -2°; S2-N6-C7-Cl8 -84°  11.5
4          O1-S2-C4-O5 77°; S2-C4-O5-H11 58°; O1-S2-N6-C7 -165°; S2-N6-C7-Cl8 -89°  12.3

**COc1ccc(-c2ccc(CC(C)=O)[nH]2)cc1**

conformer  shape                                                                                                               energy above the lowest (kJ/mol)
1          C1-O2-C3-C4 0°; C5-C6-C7-C8 152°; C9-C10-C11-C12 -130°; C10-C11-C12-C13 100°                                        0.0
2          C1-O2-C3-C4 180°; C5-C6-C7-C8 152°; C9-C10-C11-C12 -129°; C10-C11-C12-C13 99°                                       0.4
3          C1-O2-C3-C4 0°; C5-C6-C7-C8 26°; C9-C10-C11-C12 -123°; C10-C11-C12-C13 95°                                          0.4
4          C1-O2-C3-C4 -179°; C5-C6-C7-C8 28°; C9-C10-C11-C12 146°; C10-C11-C12-C13 -149°; hydrogen bond N15-H···O14 2.16 Å    0.5
5          C1-O2-C3-C4 -180°; C5-C6-C7-C8 -151°; C9-C10-C11-C12 147°; C10-C11-C12-C13 -150°; hydrogen bond N15-H···O14 2.15 Å  0.9